Computed acidities (gas phase, 298.15 K, machine-learned potential, ±0.5 kcal/mol)

CS(=O)(=O)CC=CCC1CC1

ion formed: atom, deprotonation enthalpy (kcal/mol)
CS(=O)(=O)[CH-]C=CCC1CC1: C, 355.0
[CH2-]S(=O)(=O)CC=CCC1CC1: C, 365.8

CS(=O)(=O)CC=CCC=O

CS(=O)(=O)CC=C[CH-]C=O: C, 336.1
CS(=O)(=O)[CH-]C=CCC=O: C, 347.1
[CH2-]S(=O)(=O)CC=CCC=O: C, 360.2

CS(=O)(=O)CC=CCC=[N+]=[N-]

CS(=O)(=O)[CH-]C=CCC=[N+]=[N-]: C, 349.6
[CH2-]S(=O)(=O)CC=CCC=[N+]=[N-]: C, 361.1

CS(=O)(=O)CC=CCCc1ccccc1

CS(=O)(=O)[CH-]C=CCCc1ccccc1: C, 355.3
[CH2-]S(=O)(=O)CC=CCCc1ccccc1: C, 363.8

CS(=O)(=O)CC=CCCl

[CH2-]S(=O)(=O)CC=CCCl: C, 360.8

CS(=O)(=O)CC=CCP(=O)(O)O

CS(=O)(=O)CC=CCP(=O)([O-])O: O, 322.5
CS(=O)(=O)[CH-]C=CCP(=O)(O)O: C, 347.8
[CH2-]S(=O)(=O)CC=CCP(=O)(O)O: C, 352.5

CS(=O)(=O)CC=CC[N+](=O)[O-]

CS(=O)(=O)CC=C[CH-][N+](=O)[O-]: C, 330.0
CS(=O)(=O)[CH-]C=CC[N+](=O)[O-]: C, 340.9
[CH2-]S(=O)(=O)CC=CC[N+](=O)[O-]: C, 356.0

CSCC=CCC(=O)O

CSCC=CCC(=O)[O-]: O, 339.0
CSCC=C[CH-]C(=O)O: C, 348.6

CSCC=CCC(C)=O

CSCC=C[CH-]C(C)=O: C, 348.3
[CH2-]C(=O)CC=CCSC: C, 360.6